## Computed geometry and vibrations (isolated molecules, Å, at the energy minimum)

### CN(C)[C@@H]1C[C@@H]1/C=C\CF, C8H14FN

24
CN(C)[C@@H]1C[C@@H]1/C=C\CF
C 0.633 0.936 1.962
N -0.262 1.377 0.904
C -0.575 2.789 1.045
C 0.312 1.115 -0.380
C -0.611 0.944 -1.538
C 0.136 -0.258 -0.987
C -0.622 -1.282 -0.250
C -0.458 -2.608 -0.318
C 0.526 -3.328 -1.170
F 1.342 -4.129 -0.369
H 0.827 -0.129 1.853
H 1.595 1.471 1.941
H 0.165 1.110 2.929
H -1.048 2.961 2.011
H -1.265 3.090 0.260
H 0.322 3.423 0.982
H 1.273 1.594 -0.580
H -1.667 0.987 -1.314
H -0.318 1.324 -2.504
H 0.968 -0.601 -1.584
H -1.388 -0.893 0.410
H -1.092 -3.241 0.290
H 1.176 -2.654 -1.722
H 0.029 -3.997 -1.872

Harmonic vibrations (cm^-1): 27, 46, 90, 125, 192, 214, 248, 254, 269, 325, 362, 383, 469, 519, 547, 650, 765, 777, 849, 856, 938, 989, 1012, 1018, 1027, 1040, 1057, 1069, 1077, 1125, 1130, 1138, 1191, 1203, 1225, 1259, 1268, 1288, 1322, 1346, 1401, 1409, 1441, 1465, 1471, 1492, 1496, 1504, 1506, 1519, 1521, 1712, 2947, 2951, 3044, 3061, 3079, 3080, 3122, 3127, 3129, 3145, 3163, 3180, 3190, 3241
Zero-point energy: 131.6 kcal/mol
Entropy at 298.15 K (vibrations below 60 cm^-1 counted as 60): 434.4 J/(mol K)
Rotational constants (GHz): 2.701, 0.591, 0.532

### CN(C)[C@@H]1C[C@H]1/C=C\CF, C8H14FN

24
CN(C)[C@@H]1C[C@H]1/C=C\CF
C 0.929 -0.073 2.171
N 1.597 0.147 0.899
C 2.981 -0.293 0.960
C 0.899 -0.522 -0.156
C 1.022 0.027 -1.536
C -0.275 0.197 -0.766
C -1.452 -0.585 -1.170
C -2.733 -0.199 -1.148
C -3.229 1.135 -0.717
F -4.083 0.989 0.378
H 1.436 0.493 2.951
H -0.102 0.268 2.105
H 0.925 -1.135 2.460
H 3.467 -0.100 0.006
H 3.504 0.263 1.737
H 3.067 -1.366 1.186
H 0.801 -1.605 -0.062
H 1.630 0.910 -1.657
H 1.020 -0.665 -2.365
H -0.436 1.187 -0.365
H -1.237 -1.589 -1.525
H -3.494 -0.900 -1.468
H -2.426 1.803 -0.415
H -3.812 1.613 -1.504

Harmonic vibrations (cm^-1): 26, 46, 89, 108, 171, 222, 248, 254, 291, 311, 367, 383, 457, 494, 540, 599, 752, 800, 858, 922, 949, 980, 991, 1001, 1032, 1055, 1064, 1074, 1082, 1109, 1124, 1138, 1192, 1202, 1228, 1257, 1273, 1292, 1312, 1323, 1392, 1418, 1441, 1467, 1467, 1491, 1500, 1504, 1507, 1521, 1522, 1713, 2948, 2952, 3042, 3063, 3079, 3080, 3125, 3127, 3130, 3137, 3147, 3178, 3196, 3243
Zero-point energy: 131.5 kcal/mol
Entropy at 298.15 K (vibrations below 60 cm^-1 counted as 60): 437.2 J/(mol K)
Rotational constants (GHz): 2.462, 0.590, 0.510

### CC(=O)N[C@@H]1Cc2ccccc2O1, C10H11NO2

24
CC(=O)N[C@@H]1Cc2ccccc2O1
C 3.903 -0.757 0.379
C 2.793 -0.440 -0.591
O 2.995 0.095 -1.669
N 1.540 -0.785 -0.200
C 0.429 -0.673 -1.127
C -0.072 0.772 -1.265
C -1.218 0.778 -0.293
C -1.994 1.794 0.236
C -3.048 1.461 1.089
C -3.314 0.130 1.397
C -2.535 -0.902 0.875
C -1.496 -0.540 0.039
O -0.642 -1.432 -0.562
H 4.514 -1.551 -0.047
H 4.529 0.123 0.491
H 3.537 -1.072 1.354
H 1.389 -1.341 0.623
H 0.705 -1.120 -2.078
H 0.724 1.477 -1.038
H -0.417 0.961 -2.282
H -1.794 2.828 -0.009
H -3.664 2.242 1.512
H -4.136 -0.111 2.057
H -2.729 -1.938 1.109

Harmonic vibrations (cm^-1): 35, 43, 58, 94, 155, 194, 240, 328, 348, 378, 424, 453, 482, 544, 563, 606, 629, 640, 721, 750, 766, 825, 859, 868, 913, 949, 972, 991, 1009, 1023, 1036, 1049, 1061, 1116, 1131, 1168, 1182, 1217, 1247, 1269, 1273, 1325, 1350, 1359, 1396, 1408, 1478, 1484, 1490, 1499, 1516, 1534, 1646, 1664, 1740, 3058, 3063, 3118, 3135, 3140, 3154, 3184, 3192, 3207, 3216, 3648
Zero-point energy: 122.4 kcal/mol
Entropy at 298.15 K (vibrations below 60 cm^-1 counted as 60): 447.5 J/(mol K)
Rotational constants (GHz): 2.040, 0.441, 0.418

### CC(=O)c1nnc(N(C)C)s1, C6H9N3OS

20
CC(=O)c1nnc(N(C)C)s1
C 2.920 0.642 -2.784
C 2.744 0.103 -1.396
O 3.648 -0.371 -0.736
C 1.383 0.165 -0.825
N 0.346 0.640 -1.446
N -0.798 0.577 -0.719
C -0.586 0.062 0.478
N -1.560 -0.049 1.412
C -1.349 -0.931 2.540
C -2.931 0.139 0.967
S 1.054 -0.428 0.771
H 2.279 0.098 -3.476
H 2.608 1.684 -2.819
H 3.962 0.544 -3.071
H -1.399 -1.986 2.255
H -0.377 -0.735 2.990
H -2.113 -0.730 3.286
H -2.977 0.996 0.304
H -3.302 -0.736 0.428
H -3.553 0.314 1.841

Harmonic vibrations (cm^-1): 53, 78, 80, 106, 122, 143, 162, 181, 246, 294, 312, 388, 434, 486, 539, 580, 623, 642, 652, 693, 790, 952, 958, 1047, 1084, 1090, 1127, 1139, 1169, 1190, 1286, 1325, 1366, 1405, 1450, 1459, 1468, 1476, 1489, 1493, 1501, 1508, 1513, 1580, 1740, 3008, 3023, 3059, 3096, 3115, 3133, 3141, 3170, 3172
Zero-point energy: 96.3 kcal/mol
Entropy at 298.15 K (vibrations below 60 cm^-1 counted as 60): 455.5 J/(mol K)
Rotational constants (GHz): 2.578, 0.573, 0.474

### NCC(=O)C(=O)CC(N)=O, C5H8N2O3

18
NCC(=O)C(=O)CC(N)=O
N -0.505 -1.655 -2.808
C 0.246 -0.608 -2.155
C -0.452 0.061 -0.996
O -1.571 -0.211 -0.621
C 0.304 1.187 -0.292
O 1.025 1.928 -0.917
C 0.040 1.320 1.188
C 0.460 0.026 1.858
N 0.200 -0.061 3.183
O 1.018 -0.857 1.232
H -0.740 -2.373 -2.136
H -1.388 -1.289 -3.138
H 1.188 -1.002 -1.768
H 0.522 0.170 -2.869
H 0.610 2.161 1.580
H -1.025 1.493 1.351
H 0.417 -0.921 3.654
H -0.347 0.632 3.655

Harmonic vibrations (cm^-1): 24, 44, 67, 84, 134, 176, 199, 225, 278, 314, 351, 409, 484, 549, 576, 595, 632, 703, 791, 864, 912, 926, 937, 1025, 1101, 1155, 1170, 1192, 1259, 1296, 1387, 1397, 1412, 1443, 1457, 1633, 1677, 1756, 1766, 1780, 3053, 3067, 3095, 3133, 3508, 3586, 3608, 3748
Zero-point energy: 87.2 kcal/mol
Entropy at 298.15 K (vibrations below 60 cm^-1 counted as 60): 443.4 J/(mol K)
Rotational constants (GHz): 2.165, 0.879, 0.758

### N=C(F)Cc1ccccc1, C8H8FN

18
N=C(F)Cc1ccccc1
N 2.191 0.608 2.430
C 1.867 -0.202 1.534
F 1.563 -1.496 1.800
C 1.737 0.106 0.080
C 0.290 0.069 -0.355
C -0.231 -1.035 -1.023
C -1.572 -1.068 -1.392
C -2.403 0.005 -1.094
C -1.888 1.113 -0.428
C -0.549 1.143 -0.059
H 2.187 0.163 3.345
H 2.165 1.092 -0.082
H 2.315 -0.627 -0.483
H 0.414 -1.873 -1.253
H -1.965 -1.931 -1.911
H -3.444 -0.020 -1.381
H -2.528 1.952 -0.195
H -0.149 2.001 0.465

Harmonic vibrations (cm^-1): 20, 54, 90, 232, 305, 409, 410, 473, 497, 557, 628, 678, 712, 760, 846, 859, 862, 913, 936, 958, 989, 1007, 1020, 1051, 1062, 1102, 1172, 1189, 1201, 1226, 1311, 1328, 1352, 1369, 1479, 1490, 1534, 1636, 1654, 1772, 3072, 3139, 3175, 3178, 3189, 3198, 3209, 3502
Zero-point energy: 89.8 kcal/mol
Entropy at 298.15 K (vibrations below 60 cm^-1 counted as 60): 388.2 J/(mol K)
Rotational constants (GHz): 2.944, 0.838, 0.741